Conformers (calculated, isolated molecules, atoms numbered as in the SMILES, hydrogens last, ±0.4 kJ/mol)

O=C(O[C@@H]1CCNc2ncnnc21)[C@]12CCCC[C@H]1NCN2:

| conformer | shape | ΔE (kJ/mol) |
| --- | --- | --- |
| 1 | O1-C2-O3-C4 10°; C2-O3-C4-C5 -147°; O1-C2-C14-C15 65°; C2 on C14 equatorial; N22 on C14 axial; N20 on C19 equatorial | 0.0 |
| 2 | O1-C2-O3-C4 2°; C2-O3-C4-C5 -81°; O1-C2-C14-C15 -126°; C2 on C14 axial; N22 on C14 equatorial; N20 on C19 axial; hydrogen bond N22-H···O1 2.16 Å | 8.6 |
| 3 | O1-C2-O3-C4 3°; C2-O3-C4-C5 -88°; O1-C2-C14-C15 -116° | 11.4 |
| 4 | O1-C2-O3-C4 1°; C2-O3-C4-C5 -83°; O1-C2-C14-C15 -137°; hydrogen bond N22-H···O1 2.14 Å | 11.7 |
| 5 | O1-C2-O3-C4 9°; C2-O3-C4-C5 -151°; O1-C2-C14-C15 -110° | 14.0 |

O=C(O[C@@H]1CCO[C@@](CO)([N+](=O)[O-])[C@@H](C(F)F)O1)c1cccnn1:

| conformer | shape | ΔE (kJ/mol) |
| --- | --- | --- |
| 1 | O1-C2-O3-C4 10°; C2-O3-C4-C5 -164°; O7-C8-C9-O10 53°; C8-C9-O10-H32 -50°; O7-C8-N11-O12 179° | 0.0 |
| 2 | O1-C2-O3-C4 9°; C2-O3-C4-C5 -163°; O7-C8-C9-O10 -74°; C8-C9-O10-H32 -91°; O7-C8-N11-O12 -3° | 4.0 |
| 3 | O1-C2-O3-C4 10°; C2-O3-C4-C5 -163°; O7-C8-C9-O10 -74°; C8-C9-O10-H32 -90°; O7-C8-N11-O12 178° | 4.0 |
| 4 | O1-C2-O3-C4 -2°; C2-O3-C4-C5 -85°; O7-C8-C9-O10 179°; C8-C9-O10-H32 -66°; O7-C8-N11-O12 50°; hydrogen bond O10-H···O13 2.03 Å | 23.9 |
| 5 | O1-C2-O3-C4 1°; C2-O3-C4-C5 59°; O7-C8-C9-O10 156°; C8-C9-O10-H32 80°; O7-C8-N11-O12 161° | 25.9 |

O=C(O[C@@H]1CCO[C@](CO)([N+](=O)[O-])[C@@H](C(F)F)O1)c1cccnn1:

| conformer | shape | ΔE (kJ/mol) |
| --- | --- | --- |
| 1 | O1-C2-O3-C4 6°; C2-O3-C4-C5 -84°; O7-C8-C9-O10 -162°; C8-C9-O10-H32 -99°; O7-C8-N11-O12 48° | 0.0 |
| 2 | O1-C2-O3-C4 16°; C2-O3-C4-C5 -147°; O7-C8-C9-O10 -38°; C8-C9-O10-H32 -68°; O7-C8-N11-O12 111°; hydrogen bond O10-H···O12 2.23 Å | 6.4 |
| 3 | O1-C2-O3-C4 11°; C2-O3-C4-C5 -161°; O7-C8-C9-O10 -51°; C8-C9-O10-H32 46°; O7-C8-N11-O12 168° | 7.8 |
| 4 | O1-C2-O3-C4 4°; C2-O3-C4-C5 -160°; O7-C8-C9-O10 66°; C8-C9-O10-H32 74°; O7-C8-N11-O12 107° | 7.9 |
| 5 | O1-C2-O3-C4 5°; C2-O3-C4-C5 -86°; O7-C8-C9-O10 78°; C8-C9-O10-H32 -160°; O7-C8-N11-O12 -76° | 10.8 |

O=C(O[C@@H]1CCO[C@](CO)([N+](=O)[O-])[C@H](C(F)F)O1)c1cccnn1:

| conformer | shape | ΔE (kJ/mol) |
| --- | --- | --- |
| 1 | O1-C2-O3-C4 2°; C2-O3-C4-C5 -168°; O7-C8-C9-O10 62°; C8-C9-O10-H32 173°; O7-C8-N11-O12 -16° | 0.0 |
| 2 | O1-C2-O3-C4 2°; C2-O3-C4-C5 -83°; O7-C8-C9-O10 169°; C8-C9-O10-H32 70°; O7-C8-N11-O12 -16°; hydrogen bond O10-H···O13 2.12 Å | 3.4 |
| 3 | O1-C2-O3-C4 12°; C2-O3-C4-C5 -154°; O7-C8-C9-O10 179°; C8-C9-O10-H32 64°; O7-C8-N11-O12 138°; hydrogen bond O10-H···O12 2.02 Å | 4.1 |
| 4 | O1-C2-O3-C4 -159°; C2-O3-C4-C5 173°; O7-C8-C9-O10 -165°; C8-C9-O10-H32 83°; O7-C8-N11-O12 30° | 4.2 |
| 5 | O1-C2-O3-C4 2°; C2-O3-C4-C5 -84°; O7-C8-C9-O10 -52°; C8-C9-O10-H32 49°; O7-C8-N11-O12 172° | 4.7 |

O=C(O[C@@H]1CCO[C@@H]2CCCC[C@@H]2C1)c1cccnc1:

| conformer | shape | ΔE (kJ/mol) |
| --- | --- | --- |
| 1 | O1-C2-O3-C4 1°; C2-O3-C4-C5 -156°; O1-C2-C15-C16 -1°; O7 on C8 equatorial; C14 on C13 axial | 0.0 |
| 2 | O1-C2-O3-C4 1°; C2-O3-C4-C5 -157°; O1-C2-C15-C16 1°; O7 on C8 equatorial; C14 on C13 axial | 0.4 |
| 3 | O1-C2-O3-C4 0°; C2-O3-C4-C5 -82°; O1-C2-C15-C16 -2° | 2.4 |
| 4 | O1-C2-O3-C4 0°; C2-O3-C4-C5 -75°; O1-C2-C15-C16 176°; O7 on C8 axial; C14 on C13 equatorial | 3.0 |
| 5 | O1-C2-O3-C4 0°; C2-O3-C4-C5 -154°; O1-C2-C15-C16 4°; O7 on C8 equatorial; C14 on C13 axial | 3.1 |

O=C(O[C@@H]1CCO[C@@H]2CCCC[C@H]2C1)c1cccnc1:

| conformer | shape | ΔE (kJ/mol) |
| --- | --- | --- |
| 1 | O1-C2-O3-C4 2°; C2-O3-C4-C5 -157°; O1-C2-C15-C16 2°; O7 on C8 equatorial; C14 on C13 equatorial | 0.0 |
| 2 | O1-C2-O3-C4 -1°; C2-O3-C4-C5 -74°; O1-C2-C15-C16 1°; O7 on C8 equatorial; C14 on C13 equatorial | 0.4 |
| 3 | O1-C2-O3-C4 -1°; C2-O3-C4-C5 -76°; O1-C2-C15-C16 0°; O7 on C8 equatorial; C14 on C13 equatorial | 0.4 |
| 4 | O1-C2-O3-C4 3°; C2-O3-C4-C5 -157°; O1-C2-C15-C16 5°; O7 on C8 equatorial; C14 on C13 equatorial | 0.5 |
| 5 | O1-C2-O3-C4 3°; C2-O3-C4-C5 -154°; O1-C2-C15-C16 -179°; O7 on C8 equatorial; C14 on C13 equatorial | 1.9 |